# Bond lengths and angles (computed, gas phase, atoms numbered as in the SMILES, hydrogens last)

## CC(C)/C=C/C=C/C=C\[Si](C)(C)C

| bond | length (Å) |
| --- | --- |
| C1-C2 | 1.528 |
| C2-C3 | 1.528 |
| C2-C4 | 1.496 |
| C4=C5 | 1.341 |
| C5-C6 | 1.447 |
| C6=C7 | 1.348 |
| C7-C8 | 1.448 |
| C8=C9 | 1.350 |
| C9-Si10 | 1.869 |
| Si10-C11 | 1.868 |
| Si10-C12 | 1.871 |
| Si10-C13 | 1.871 |
| C1-H14 | 1.090 |
| C1-H15 | 1.091 |
| C1-H16 | 1.089 |
| C2-H17 | 1.093 |
| C3-H18 | 1.089 |
| C3-H19 | 1.091 |
| C3-H20 | 1.090 |
| C4-H21 | 1.088 |
| C5-H22 | 1.086 |
| C6-H23 | 1.086 |
| C7-H24 | 1.085 |
| C8-H25 | 1.087 |
| C9-H26 | 1.088 |
| C11-H27 | 1.091 |
| C11-H28 | 1.091 |
| C11-H29 | 1.091 |
| C12-H30 | 1.091 |
| C12-H31 | 1.091 |
| C12-H32 | 1.090 |
| C13-H33 | 1.090 |
| C13-H34 | 1.091 |
| C13-H35 | 1.091 |

| angle | value (degrees) |
| --- | --- |
| C1-C2-C3 | 110.4 |
| C1-C2-C4 | 110.4 |
| C3-C2-C4 | 110.4 |
| C2-C4-C5 | 125.3 |
| C4-C5-C6 | 123.6 |
| C5-C6-C7 | 124.2 |
| C6-C7-C8 | 123.0 |
| C7-C8-C9 | 125.6 |
| C8-C9-Si10 | 127.8 |
| C9-Si10-C11 | 107.1 |
| C9-Si10-C12 | 110.9 |
| C9-Si10-C13 | 110.9 |
| C11-Si10-C12 | 109.1 |
| C11-Si10-C13 | 109.1 |

## CC(C)/C=C/C=C\C=C/[Si](C)(C)C

| bond | length (Å) |
| --- | --- |
| C1-C2 | 1.528 |
| C2-C3 | 1.528 |
| C2-C4 | 1.496 |
| C4=C5 | 1.341 |
| C5-C6 | 1.449 |
| C6=C7 | 1.351 |
| C7-C8 | 1.450 |
| C8=C9 | 1.350 |
| C9-Si10 | 1.871 |
| Si10-C11 | 1.868 |
| Si10-C12 | 1.870 |
| Si10-C13 | 1.870 |
| C1-H14 | 1.089 |
| C1-H15 | 1.092 |
| C1-H16 | 1.090 |
| C2-H17 | 1.093 |
| C3-H18 | 1.089 |
| C3-H19 | 1.090 |
| C3-H20 | 1.091 |
| C4-H21 | 1.088 |
| C5-H22 | 1.084 |
| C6-H23 | 1.084 |
| C7-H24 | 1.083 |
| C8-H25 | 1.084 |
| C9-H26 | 1.088 |
| C11-H27 | 1.091 |
| C11-H28 | 1.091 |
| C11-H29 | 1.091 |
| C12-H30 | 1.092 |
| C12-H31 | 1.090 |
| C12-H32 | 1.091 |
| C13-H33 | 1.092 |
| C13-H34 | 1.090 |
| C13-H35 | 1.091 |

| angle | value (degrees) |
| --- | --- |
| C1-C2-C3 | 110.3 |
| C1-C2-C4 | 110.5 |
| C3-C2-C4 | 110.4 |
| C2-C4-C5 | 125.1 |
| C4-C5-C6 | 122.8 |
| C5-C6-C7 | 126.6 |
| C6-C7-C8 | 125.9 |
| C7-C8-C9 | 124.6 |
| C8-C9-Si10 | 128.2 |
| C9-Si10-C11 | 106.8 |
| C9-Si10-C12 | 111.2 |
| C9-Si10-C13 | 110.9 |
| C11-Si10-C12 | 109.0 |
| C11-Si10-C13 | 109.0 |